Geometry, computed (isolated molecules, Å, at the energy minimum):

C#CC/C(=C\O)C1CC1, C8H10O

Rotational constants (GHz): 3.193, 1.014, 0.810

19
C#CC/C(=C\O)C1CC1 C8H10O
H -0.94 -3.31 3.21
H -1.59 -1.02 -0.25
C 0.89 1.68 -1.68
C 1.37 -0.18 0.66
H -0.34 -0.00 -2.43
O 1.80 -1.19 1.47
C -1.05 -1.66 1.65
H -1.15 1.63 -2.58
C -1.15 -0.60 0.65
H -0.67 2.09 -0.20
H 1.04 -1.69 1.79
C -0.40 1.02 -2.09
C 0.13 0.12 0.27
H 1.01 2.73 -1.88
H 1.79 1.09 -1.78
C -0.99 -2.54 2.48
H 2.20 0.42 0.32
C -0.10 1.27 -0.63
H -1.86 0.14 1.02

C#CC/C(=C\Oc1ccccc1)C1CC1, C14H14O

Rotational constants (GHz): 1.071, 0.295, 0.266

29
C#CC/C(=C\Oc1ccccc1)C1CC1 C14H14O
H 2.58 2.09 -3.47
H -2.21 -4.18 2.71
C 2.23 1.27 -2.86
C 2.86 1.06 -1.51
C 1.47 1.60 -1.60
C -1.18 -2.58 3.71
C -1.71 3.68 -1.45
H 3.00 0.04 -1.18
H 3.64 1.74 -1.21
C -0.33 -0.84 2.28
H -1.81 0.48 -1.57
C -1.50 -2.72 1.32
H 0.17 0.11 2.15
H -0.91 1.00 -2.99
C 0.36 -0.21 -0.36
C -0.51 -1.38 3.55
H 1.35 2.66 -1.40
H -1.32 -3.00 4.70
H -1.88 -3.23 0.44
C 0.28 0.79 -1.23
C -1.02 1.14 -1.92
O -0.70 -1.04 -0.11
C -1.68 -3.25 2.59
H 1.28 -0.47 0.16
C -1.41 2.53 -1.67
H 1.92 0.38 -3.40
H -0.13 -0.85 4.41
C -0.82 -1.52 1.17
H -1.99 4.68 -1.26

C#CC/C(=C\SC)C1CC1, C9H12S

Rotational constants (GHz): 1.257, 0.805, 0.532

22
C#CC/C(=C\SC)C1CC1 C9H12S
H 1.62 1.33 -1.48
H 1.80 -1.15 -1.60
H 0.68 1.36 -3.03
C 0.93 0.82 -2.14
H -1.06 -0.11 -2.07
H -0.36 -2.34 -0.10
S -0.09 0.66 2.54
H -4.49 -1.67 -0.54
C -3.47 -1.63 -0.27
H 2.26 1.14 2.79
C -0.12 -0.05 -1.53
C -0.26 -0.21 -0.06
H 0.89 -1.16 -3.18
H 1.27 1.75 4.13
H -0.77 -1.64 1.46
H 1.30 2.63 2.60
C -0.88 -1.51 0.39
C 1.05 -0.68 -2.22
H 0.55 1.66 0.43
C 0.12 0.74 0.81
C -2.30 -1.59 0.03
C 1.33 1.64 3.05

C#CC/C(=C\c1ccc(C#N)cc1)C1CC1, C15H13N

Rotational constants (GHz): 1.070, 0.261, 0.219

29
C#CC/C(=C\c1ccc(C#N)cc1)C1CC1 C15H13N
H 3.84 2.44 0.34
H -0.78 1.45 1.13
C -2.75 0.20 2.45
H 2.43 0.41 -3.16
C 0.85 0.88 -0.18
C -2.35 -1.24 2.68
C 4.52 1.72 -2.13
N 5.52 1.94 -2.67
C -0.69 -1.77 -0.21
H -0.87 -2.62 0.45
H -3.22 -1.01 0.67
H -2.05 0.95 2.76
C 3.27 1.44 -1.47
C 2.27 0.74 -2.14
H -1.38 -1.41 3.10
C -2.07 -2.08 -2.47
H -3.79 0.46 2.57
H 0.29 -0.05 -2.04
C -0.41 0.62 0.53
H -3.12 -1.95 2.96
C 1.07 0.47 -1.50
C 1.86 1.61 0.46
C -1.12 -0.51 0.53
C -2.39 -0.66 1.28
C 3.06 1.88 -0.17
H -2.62 -2.19 -3.37
H 1.70 1.96 1.47
C -1.45 -1.95 -1.45
H 0.37 -1.74 -0.43

C#CC/C(=C/c1ccc(F)cc1)C1CC1, C14H13F

Rotational constants (GHz): 1.039, 0.332, 0.270

28
C#CC/C(=C/c1ccc(F)cc1)C1CC1 C14H13F
C -0.96 0.40 3.69
H 1.42 -1.52 -2.78
C 2.79 -0.02 -2.29
H -1.83 -1.51 3.29
H -2.90 -0.71 -0.64
F -1.57 0.50 4.88
C 1.00 0.12 -0.07
H 4.93 0.69 -2.04
C -1.73 -0.10 -2.43
C 0.29 0.20 1.22
C -2.06 -0.13 -0.97
H 0.95 0.09 -3.27
H 1.17 2.09 1.72
H -1.88 0.77 -0.40
H -0.95 -1.95 -1.54
H 0.03 2.28 3.92
H -2.35 -0.66 -3.11
C -1.18 -0.72 2.92
C 1.42 -0.47 -2.45
H -0.70 -1.70 1.08
H 2.01 0.51 -0.07
C -0.85 -0.87 -1.47
C -0.12 1.42 3.28
H -1.33 0.82 -2.83
C 0.53 -0.38 -1.22
C 3.93 0.36 -2.15
C 0.51 1.30 2.05
C -0.55 -0.82 1.68

C#CC/C(=C/c1ccc([N+](=O)[O-])cc1)C1CC1, C14H13NO2

Rotational constants (GHz): 0.964, 0.224, 0.194

30
C#CC/C(=C/c1ccc([N+](=O)[O-])cc1)C1CC1 C14H13NO2
H -1.25 -1.58 0.33
H -2.49 -0.78 2.33
C -0.39 0.79 1.54
H -1.53 -1.89 3.40
C -0.29 -0.60 2.06
H -1.80 1.46 2.99
C -0.81 -1.78 1.29
C 0.35 -0.16 -3.19
O 2.62 -2.81 -3.87
H -0.27 -2.71 1.36
C 0.38 0.34 -0.82
C -1.01 4.32 1.79
C -0.93 3.17 2.16
H 2.57 -2.16 -1.57
H -0.83 1.36 -2.28
O 1.31 -1.71 -5.20
H 1.75 -0.82 0.35
C -0.13 1.17 0.28
C 1.81 -1.40 -1.70
H -0.14 1.72 3.44
C 1.30 -1.15 -2.96
H -0.33 2.21 0.03
H -0.01 0.00 -4.20
N 1.78 -1.95 -4.09
C 1.35 -0.65 -0.63
C -0.09 0.58 -2.12
C -1.56 -1.30 2.50
H 0.57 -0.79 2.70
H -1.08 5.33 1.48
C -0.84 1.78 2.59